Bond dissociation enthalpies, calculated (gas phase, 298.15 K, ±2 kJ/mol)

C#Cc1ccc(N)s1:

| bond | radicals formed | bond dissociation enthalpy (kJ/mol) |
| --- | --- | --- |
| N-H | C#Cc1ccc([NH])s1 + [H] | 333 |
| C-N | C#Cc1cc[c]s1 + [NH2] | 440 |
| C-H | C#Cc1[c]cc(N)s1 + [H] | 485 |
| C-H | C#Cc1c[c]c(N)s1 + [H] | 487 |
| C-H | [C]#Cc1ccc(N)s1 + [H] | 501 |
| C-C | [C]#C + Nc1cc[c]s1 | 607 |

C#Cc1ccc(NC(C)=O)s1:

| bond | radicals formed | bond dissociation enthalpy (kJ/mol) |
| --- | --- | --- |
| C-N | C#Cc1ccc([NH])s1 + C[C]=O | 308 |
| N-H | C#Cc1ccc([N]C(C)=O)s1 + [H] | 351 |
| C-C | C#Cc1ccc(N[C]=O)s1 + [CH3] | 377 |
| C-H | C#Cc1ccc(NC([CH2])=O)s1 + [H] | 408 |
| C-N | C#Cc1cc[c]s1 + CC([NH])=O | 471 |
| C-H | C#Cc1c[c]c(NC(C)=O)s1 + [H] | 486 |
| C-H | C#Cc1[c]cc(NC(C)=O)s1 + [H] | 487 |
| C-H | [C]#Cc1ccc(NC(C)=O)s1 + [H] | 513 |
| C-C | [C]#C + CC(=O)Nc1cc[c]s1 | 606 |

C#Cc1ccc(OC)s1:

| bond | radicals formed | bond dissociation enthalpy (kJ/mol) |
| --- | --- | --- |
| C-O | C#Cc1ccc([O])s1 + [CH3] | 201 |
| C-H | C#Cc1ccc(O[CH2])s1 + [H] | 412 |
| C-O | C#Cc1cc[c]s1 + C[O] | 429 |
| C-H | C#Cc1[c]cc(OC)s1 + [H] | 485 |
| C-H | C#Cc1c[c]c(OC)s1 + [H] | 487 |
| C-H | [C]#Cc1ccc(OC)s1 + [H] | 509 |
| C-C | [C]#C + COc1cc[c]s1 | 606 |

C=C(C)c1ccc(C(=O)O)s1:

| bond | radicals formed | bond dissociation enthalpy (kJ/mol) |
| --- | --- | --- |
| C-H | [CH2]C(=C)c1ccc(C(=O)O)s1 + [H] | 373 |
| C-C | C=[C]c1ccc(C(=O)O)s1 + [CH3] | 380 |
| C-O | C=C(C)c1ccc([C]=O)s1 + [OH] | 449 |
| O-H | C=C(C)c1ccc(C([O])=O)s1 + [H] | 458 |
| C-C | C=C(C)c1cc[c]s1 + O=[C]O | 463 |
| C-H | [CH]=C(C)c1ccc(C(=O)O)s1 + [H] | 470 |
| C-H | C=C(C)c1[c]cc(C(=O)O)s1 + [H] | 480 |
| C-H | C=C(C)c1c[c]c(C(=O)O)s1 + [H] | 485 |
| C-C | C=[C]C + O=C(O)c1cc[c]s1 | 496 |

C=C(C)c1ccc(C(N)=O)s1:

| bond | radicals formed | bond dissociation enthalpy (kJ/mol) |
| --- | --- | --- |
| C-H | [CH2]C(=C)c1ccc(C(N)=O)s1 + [H] | 376 |
| C-C | C=[C]c1ccc(C(N)=O)s1 + [CH3] | 384 |
| C-N | C=C(C)c1ccc([C]=O)s1 + [NH2] | 405 |
| C-C | C=C(C)c1cc[c]s1 + N[C]=O | 442 |
| N-H | C=C(C)c1ccc(C([NH])=O)s1 + [H] | 461 |
| C-H | [CH]=C(C)c1ccc(C(N)=O)s1 + [H] | 471 |
| C-H | C=C(C)c1c[c]c(C(N)=O)s1 + [H] | 479 |
| C-H | C=C(C)c1[c]cc(C(N)=O)s1 + [H] | 482 |
| C-C | C=[C]C + NC(=O)c1cc[c]s1 | 500 |

C=CCc1ccc(CC)s1:

| bond | radicals formed | bond dissociation enthalpy (kJ/mol) |
| --- | --- | --- |
| C-C | [CH2]c1ccc(CC=C)s1 + [CH3] | 312 |
| C-H | C=C[CH]c1ccc(CC)s1 + [H] | 324 |
| C-H | C=CCc1ccc([CH]C)s1 + [H] | 352 |
| C-C | [CH]=C + [CH2]c1ccc(CC)s1 | 356 |
| C-C | [CH2]C=C + CCc1cc[c]s1 | 389 |
| C-H | [CH2]Cc1ccc(CC=C)s1 + [H] | 425 |
| C-C | C=CCc1cc[c]s1 + [CH2]C | 448 |
| C-H | C=[C]Cc1ccc(CC)s1 + [H] | 453 |
| C-H | [CH]=CCc1ccc(CC)s1 + [H] | 466 |
| C-H | C=CCc1c[c]c(CC)s1 + [H] | 481 |
| C-H | C=CCc1[c]cc(CC)s1 + [H] | 481 |